Relaxed molecules: calculated positions (Å); atoms in the order of the SMILES, hydrogens last

atom x y z
C1 1.873 2.009 0.279
C2 1.399 0.632 -0.096
O3 1.785 -0.378 0.474
N4 0.472 0.588 -1.089
C5 -0.186 -0.639 -1.477
C6 -1.401 -0.979 -0.618
Br7 -2.298 -2.483 -1.495
C8 -1.083 -1.376 0.812
C9 -0.835 -0.207 1.731
O10 -1.156 0.933 1.490
H11 1.209 2.394 1.053
H12 1.861 2.696 -0.565
H13 2.877 1.939 0.685
H14 0.087 1.459 -1.408
H15 0.540 -1.448 -1.411
H16 -0.500 -0.545 -2.515
H17 -2.127 -0.170 -0.638
H18 -1.928 -1.917 1.248
H19 -0.222 -2.042 0.850
H20 -0.363 -0.467 2.692

Bonds of each atom but hydrogen, with their lengths:
C1: C2 1.504, H11 1.090, H12 1.088, H13 1.085
C2: C1 1.504, O3 1.222, N4 1.359
O3: C2 1.222
N4: C2 1.359, C5 1.445, H14 1.004
C5: N4 1.445, C6 1.526, H15 1.089, H16 1.089
C6: C5 1.526, Br7 1.959, C8 1.518, H17 1.087
Br7: C6 1.959
C8: C6 1.518, C9 1.508, H18 1.094, H19 1.089
C9: C8 1.508, O10 1.209, H20 1.102
O10: C9 1.209

Double bonds: C2=O3, C9=O10

SMILES: CC(=O)NC[C@@H](Br)CC=O

---

atom x y z
C1 1.480 -3.900 0.938
C2 0.598 -3.731 1.741
C3 -0.473 -3.514 2.710
C4 -1.129 -2.164 2.621
C5 -0.800 -1.196 1.756
C6 -1.476 0.086 1.726
C7 -1.195 1.111 0.895
C8 -0.164 1.130 -0.125
C9 0.066 2.195 -0.907
C10 1.107 2.249 -1.978
C11 0.483 2.428 -3.358
O12 1.454 2.523 -4.386
H13 2.258 -4.063 0.234
H14 -1.231 -4.290 2.581
H15 -0.073 -3.654 3.718
H16 -1.930 -1.992 3.332
H17 0.004 -1.381 1.054
H18 -2.277 0.220 2.444
H19 -1.783 2.017 0.988
H20 0.451 0.247 -0.255
H21 -0.551 3.079 -0.775
H22 1.710 1.341 -1.973
H23 1.781 3.093 -1.795
H24 -0.126 1.560 -3.603
H25 -0.173 3.303 -3.359
H26 1.988 3.303 -4.224

Bonds of each atom but hydrogen, with their lengths:
C1: C2 1.205, H13 1.062
C2: C1 1.205, C3 1.461
C3: C2 1.461, C4 1.504, H14 1.092, H15 1.093
C4: C3 1.504, C5 1.339, H16 1.085
C5: C4 1.339, C6 1.450, H17 1.083
C6: C5 1.450, C7 1.349, H18 1.084
C7: C6 1.349, C8 1.450, H19 1.084
C8: C7 1.450, C9 1.341, H20 1.084
C9: C8 1.341, C10 1.495, H21 1.086
C10: C9 1.495, C11 1.525, H22 1.090, H23 1.095
C11: C10 1.525, O12 1.417, H24 1.088, H25 1.094
O12: C11 1.417, H26 0.959

Double bonds: C4=C5, C6=C7, C8=C9
Triple bond: C1#C2

SMILES: C#CC/C=C/C=C\C=C\CCO

---

atom x y z
C1 -1.798 -0.859 -0.155
C2 -0.794 -1.635 -0.571
C3 0.632 -1.363 -0.624
C4 1.252 -0.241 -0.249
O5 0.564 0.831 0.258
C6 1.310 1.925 0.630
C7 0.411 2.995 1.160
O8 2.499 1.975 0.527
N9 -1.175 -2.994 -1.055
O10 -2.360 -3.279 -1.092
O11 -0.271 -3.748 -1.386
H12 -1.594 0.132 0.210
H13 -2.809 -1.230 -0.187
H14 1.259 -2.151 -1.008
H15 2.320 -0.108 -0.318
H16 1.009 3.840 1.481
H17 -0.287 3.303 0.384
H18 -0.169 2.605 1.993

Bonds of each atom but hydrogen, with their lengths:
C1: C2 1.335, H12 1.076, H13 1.077
C2: C1 1.335, C3 1.453, N9 1.492
C3: C2 1.453, C4 1.336, H14 1.078
C4: C3 1.336, O5 1.371, H15 1.078
O5: C4 1.371, C6 1.375
C6: O5 1.375, C7 1.495, O8 1.194
C7: C6 1.495, H16 1.084, H17 1.088, H18 1.087
O8: C6 1.194
N9: C2 1.492, O10 1.219, O11 1.223
O10: N9 1.219
O11: N9 1.223

Double bonds: C1=C2, C3=C4, C6=O8, N9=O10

SMILES: C=C(/C=C\OC(C)=O)[N+](=O)[O-]

---

atom x y z
O1 2.694 -0.037 0.728
C2 1.974 -0.924 0.341
C3 0.603 -1.260 0.858
C4 -0.400 -0.242 0.370
C5 -1.255 -0.549 -0.685
C6 -2.163 0.396 -1.151
C7 -2.219 1.655 -0.567
C8 -1.364 1.967 0.485
C9 -0.458 1.024 0.952
O10 2.317 -1.742 -0.670
O11 3.607 -1.377 -1.193
H12 0.328 -2.260 0.528
H13 0.664 -1.248 1.945
H14 -1.209 -1.528 -1.143
H15 -2.824 0.147 -1.969
H16 -2.925 2.390 -0.928
H17 -1.403 2.945 0.943
H18 0.214 1.269 1.764
H19 3.820 -0.621 -0.607

Bonds of each atom but hydrogen, with their lengths:
O1: C2 1.206
C2: O1 1.206, C3 1.503, O10 1.345
C3: C2 1.503, C4 1.510, H12 1.088, H13 1.089
C4: C3 1.510, C5 1.392, C9 1.395
C5: C4 1.392, C6 1.391, H14 1.082
C6: C5 1.391, C7 1.389, H15 1.081
C7: C6 1.389, C8 1.391, H16 1.081
C8: C7 1.391, C9 1.389, H17 1.081
C9: C4 1.395, C8 1.389, H18 1.082
O10: C2 1.345, O11 1.439
O11: O10 1.439, H19 0.980

Double bond: O1=C2
Aromatic bonds: C4:C5, C4:C9, C5:C6, C6:C7, C7:C8, C8:C9

SMILES: O=C(Cc1ccccc1)OO